Electron affinities of radicals (computed, isolated molecules, 298.15 K, ±0.6 kcal/mol)

radical	anion	electron affinity (kcal/mol)
[CH2]C(=O)OC(CN)NC(=O)c1ccccc1	[CH2-]C(=O)OC(CN)NC(=O)c1ccccc1	56.1
CC(=O)OC(CN)[N]C(=O)c1ccccc1	CC(=O)OC(CN)[N-]C(=O)c1ccccc1	79.7